Bond lengths and angles (calculated, gas phase, atoms numbered as in the SMILES, hydrogens last)

CCOC(=O)NCCN:

bond	length (Å)
C1-C2	1.507
C2-O3	1.434
O3-C4	1.352
C4=O5	1.212
C4-N6	1.353
N6-C7	1.444
C7-C8	1.515
C8-N9	1.464

angle	value (degrees)
C1-C2-O3	107.0
C2-O3-C4	114.3
O3-C4-O5	124.2
O3-C4-N6	110.5
O5-C4-N6	125.3
C4-N6-C7	120.7
N6-C7-C8	109.2
C7-C8-N9	109.5

CCOC(=O)NCCO:

bond	length (Å)
C1-C2	1.510
C2-O3	1.439
O3-C4	1.344
C4=O5	1.217
C4-N6	1.349
N6-C7	1.456
C7-C8	1.524
C8-O9	1.407

angle	value (degrees)
C1-C2-O3	111.1
C2-O3-C4	115.3
O3-C4-O5	124.1
O3-C4-N6	110.8
O5-C4-N6	125.1
C4-N6-C7	122.8
N6-C7-C8	114.6
C7-C8-O9	113.7

CCOC(=O)NCNC(C)=O:

bond	length (Å)
C1-C2	1.511
C2-O3	1.438
O3-C4	1.343
C4=O5	1.213
C4-N6	1.360
N6-C7	1.442
C7-N8	1.444
N8-C9	1.363
C9-C10	1.506
C9=O11	1.220

angle	value (degrees)
C1-C2-O3	111.1
C2-O3-C4	115.1
O3-C4-O5	124.9
O3-C4-N6	110.9
O5-C4-N6	124.2
C4-N6-C7	117.9
N6-C7-N8	114.1
C7-N8-C9	119.2
N8-C9-C10	116.1
N8-C9-O11	121.5
C10-C9-O11	122.4

CN(C)CNC(=O)OCBr:

bond	length (Å)
C1-N2	1.453
N2-C3	1.456
N2-C4	1.450
C4-N5	1.440
N5-C6	1.349
C6=O7	1.204
C6-O8	1.374
O8-C9	1.392
C9-Br10	1.951

angle	value (degrees)
C1-N2-C3	110.4
C1-N2-C4	109.8
C3-N2-C4	111.3
N2-C4-N5	111.4
C4-N5-C6	121.9
N5-C6-O7	127.3
N5-C6-O8	109.0
O7-C6-O8	123.7
C6-O8-C9	114.6
O8-C9-Br10	111.2